**Enthalpies of homolysis, calculated (isolated molecules, 298.15 K, from a machine-learned potential, ±2 kJ/mol)**

CC#CC=NOC(=O)CCN:

| bond | radicals formed | enthalpy of homolysis (kJ/mol) |
| --- | --- | --- |
| C-C | [C]#CC + [CH]=NOC(=O)CCN | 547 |
| C-C | methyl radical, [CH3] + [C]#CC=NOC(=O)CCN | 534 |
| N-H | CC#CC=NOC(=O)CC[NH] + hydrogen atom, [H] | 425 |
| C-H | CC#C[C]=NOC(=O)CCN + hydrogen atom, [H] | 419 |
| C-H | CC#CC=NOC(=O)[CH]CN + hydrogen atom, [H] | 404 |
| C-C | CC#CC=NO[C]=O + [CH2]CN | 390 |
| C-H | CC#CC=NOC(=O)C[CH]N + hydrogen atom, [H] | 385 |
| C-H | [CH2]C#CC=NOC(=O)CCN + hydrogen atom, [H] | 370 |
| C-N | [CH2]CC(=O)ON=CC#CC + amino radical, [NH2] | 364 |
| C-C | [CH2]C(=O)ON=CC#CC + [CH2]N | 336 |
| C-O | CC#CC=N[O] + NCC[C]=O | 305 |
| N-O | CC#CC=[N] + NCCC([O])=O | 222 |

CN(C)c1c[nH]c2cc(C#N)ccc12:

| bond | radicals formed | enthalpy of homolysis (kJ/mol) |
| --- | --- | --- |
| C-C | CN(C)c1c[nH]c2c[c]ccc12 + [C]#N | 567 |
| C-H | CN(C)c1c[nH]c2[c]c(C#N)ccc12 + hydrogen atom, [H] | 482 |
| C-H | CN(C)c1c[nH]c2cc(C#N)[c]cc12 + hydrogen atom, [H] | 480 |
| C-H | CN(C)c1c[nH]c2cc(C#N)c[c]c12 + hydrogen atom, [H] | 473 |
| C-H | CN(C)c1[c][nH]c2cc(C#N)ccc12 + hydrogen atom, [H] | 462 |
| C-N | C[N]C + N#Cc1ccc2[c]c[nH]c2c1 | 419 |
| C-H | [CH2]N(C)c1c[nH]c2cc(C#N)ccc12 + hydrogen atom, [H] | 386 |
| N-H | CN(C)C1=C[N]c2cc(C#N)ccc21 + hydrogen atom, [H] | 337 |
| C-N | methyl radical, [CH3] + C[N]c1c[nH]c2cc(C#N)ccc12 | 274 |

CS(=O)(=O)CNC(=O)c1cccc(C(F)(F)F)c1:

| bond | radicals formed | enthalpy of homolysis (kJ/mol) |
| --- | --- | --- |
| C-F | CS(=O)(=O)CNC(=O)c1cccc([C](F)F)c1 + fluorine atom, [F] | 497 |
| C-H | CS(=O)(=O)CNC(=O)c1cc[c]c(C(F)(F)F)c1 + hydrogen atom, [H] | 479 |
| C-H | CS(=O)(=O)CNC(=O)c1c[c]cc(C(F)(F)F)c1 + hydrogen atom, [H] | 475 |
| C-H | CS(=O)(=O)CNC(=O)c1[c]c(C(F)(F)F)ccc1 + hydrogen atom, [H] | 471 |
| C-H | CS(=O)(=O)CNC(=O)c1[c]ccc(C(F)(F)F)c1 + hydrogen atom, [H] | 467 |
| C-C | CS(=O)(=O)CNC(=O)c1c[c]ccc1 + F[C](F)F | 459 |
| N-H | CS(=O)(=O)C[N]C(=O)c1cccc(C(F)(F)F)c1 + hydrogen atom, [H] | 456 |
| C-H | [CH2]S(=O)(=O)CNC(=O)c1cccc(C(F)(F)F)c1 + hydrogen atom, [H] | 436 |
| C-C | CS(=O)(=O)CN[C]=O + FC(F)(F)c1c[c]ccc1 | 430 |
| C-N | CS(=O)(=O)C[NH] + O=[C]c1cccc(C(F)(F)F)c1 | 410 |
| C-N | [CH2]S(C)(=O)=O + [NH]C(=O)c1cccc(C(F)(F)F)c1 | 410 |
| C-H | CS(=O)(=O)[CH]NC(=O)c1cccc(C(F)(F)F)c1 + hydrogen atom, [H] | 389 |
| C-S | methyl radical, [CH3] + O=C(NC[S](=O)=O)c1cccc(C(F)(F)F)c1 | 302 |
| C-S | C[S](=O)=O + [CH2]NC(=O)c1cccc(C(F)(F)F)c1 | 273 |

C=CCC(Cl)=NO:

| bond | radicals formed | enthalpy of homolysis (kJ/mol) |
| --- | --- | --- |
| C-H | [CH]=CCC(Cl)=NO + hydrogen atom, [H] | 467 |
| C-H | C=[C]CC(Cl)=NO + hydrogen atom, [H] | 457 |
| C-Cl | C=CC[C]=NO + chlorine atom, [Cl] | 379 |
| C-C | vinyl radical, [CH]=C + [CH2]C(Cl)=NO | 371 |
| O-H | C=CCC(Cl)=N[O] + hydrogen atom, [H] | 365 |
| C-C | allyl radical, [CH2]C=C + ON=[C]Cl | 359 |
| C-H | C=C[CH]C(Cl)=NO + hydrogen atom, [H] | 327 |
| N-O | C=CCC(=[N])Cl + hydroxyl radical, [OH] | 263 |

FC(F)Cn1ccnc1:

| bond | radicals formed | enthalpy of homolysis (kJ/mol) |
| --- | --- | --- |
| C-F | fluorine atom, [F] + F[CH]Cn1ccnc1 | 506 |
| C-H | FC(F)Cn1[c]cnc1 + hydrogen atom, [H] | 503 |
| C-H | FC(F)Cn1c[c]nc1 + hydrogen atom, [H] | 492 |
| C-H | FC(F)Cn1[c]ncc1 + hydrogen atom, [H] | 489 |
| C-H | F[C](F)Cn1ccnc1 + hydrogen atom, [H] | 429 |
| C-H | FC(F)[CH]n1ccnc1 + hydrogen atom, [H] | 403 |
| C-C | F[CH]F + [CH2]n1ccnc1 | 366 |
| C-N | [CH2]C(F)F + C1=CN=C[N]1 | 340 |

COc1cccc2cc(C)[nH]c12:

| bond | radicals formed | enthalpy of homolysis (kJ/mol) |
| --- | --- | --- |
| C-H | COc1cccc2[c]c(C)[nH]c12 + hydrogen atom, [H] | 501 |
| C-H | COc1cc[c]c2cc(C)[nH]c12 + hydrogen atom, [H] | 476 |
| C-H | COc1[c]ccc2cc(C)[nH]c12 + hydrogen atom, [H] | 474 |
| C-H | COc1c[c]cc2cc(C)[nH]c12 + hydrogen atom, [H] | 472 |
| C-C | COc1cccc2c[c][nH]c12 + methyl radical, [CH3] | 466 |
| C-O | methoxy radical, C[O] + Cc1cc2ccc[c]c2[nH]1 | 429 |
| C-H | [CH2]Oc1cccc2cc(C)[nH]c12 + hydrogen atom, [H] | 409 |
| N-H | COc1cccc2c1[N]C(C)=C2 + hydrogen atom, [H] | 378 |
| C-H | [CH2]c1cc2cccc(OC)c2[nH]1 + hydrogen atom, [H] | 365 |
| C-O | methyl radical, [CH3] + Cc1cc2cccc([O])c2[nH]1 | 241 |